Conformers (computed, gas phase, atoms numbered as in the SMILES, hydrogens last, machine-learned potential, ±0.1 kcal/mol)

CO/C=N\CS(C)(=O)=O

{"conformer": "1", "shape": "C1-O2-C3-N4 170°; C3-N4-C5-S6 -96°; N4-C5-S6-C7 -60°", "delta_e_kcal_per_mol": 0.00}
{"conformer": "2", "shape": "C1-O2-C3-N4 -165°; C3-N4-C5-S6 94°; N4-C5-S6-C7 61°", "delta_e_kcal_per_mol": 0.01}
{"conformer": "3", "shape": "C1-O2-C3-N4 175°; C3-N4-C5-S6 -99°; N4-C5-S6-C7 -60°", "delta_e_kcal_per_mol": 0.04}
{"conformer": "4", "shape": "C1-O2-C3-N4 -176°; C3-N4-C5-S6 -105°; N4-C5-S6-C7 61°", "delta_e_kcal_per_mol": 2.48}

C#C/C=N/C(=O)COc1ccccc1

{"conformer": "1", "shape": "C3-N4-C5-O6 -71°; N4-C5-C7-O8 -37°; C5-C7-O8-C9 -65°; C7-O8-C9-C10 -8°", "delta_e_kcal_per_mol": 0.00}
{"conformer": "2", "shape": "C3-N4-C5-O6 2°; N4-C5-C7-O8 -180°; C5-C7-O8-C9 76°; C7-O8-C9-C10 178°", "delta_e_kcal_per_mol": 1.82}
{"conformer": "3", "shape": "C3-N4-C5-O6 -66°; N4-C5-C7-O8 -45°; C5-C7-O8-C9 177°; C7-O8-C9-C10 -179°", "delta_e_kcal_per_mol": 1.93}
{"conformer": "4", "shape": "C3-N4-C5-O6 3°; N4-C5-C7-O8 180°; C5-C7-O8-C9 179°; C7-O8-C9-C10 -179°", "delta_e_kcal_per_mol": 2.23}
{"conformer": "5", "shape": "C3-N4-C5-O6 72°; N4-C5-C7-O8 30°; C5-C7-O8-C9 -95°; C7-O8-C9-C10 16°", "delta_e_kcal_per_mol": 2.31}